Conformers of O[C@H]1CCN(/C=N\c2ccccc2)CO1 (calculated, isolated molecules, atoms numbered as in the SMILES, hydrogens last, machine-learned potential, ±0.1 kcal/mol):

conformer,shape,relative energy (kcal/mol)
1,H16-O1-C2-C3 -176°; C4-N5-C6-N7 -33°; C6-N7-C8-C9 115°,0.00
2,H16-O1-C2-C3 -61°; C4-N5-C6-N7 -27°; C6-N7-C8-C9 -77°,0.25
3,H16-O1-C2-C3 -60°; C4-N5-C6-N7 -30°; C6-N7-C8-C9 -70°,0.31
4,H16-O1-C2-C3 -174°; C4-N5-C6-N7 164°; C6-N7-C8-C9 89°,0.95
5,H16-O1-C2-C3 -64°; C4-N5-C6-N7 168°; C6-N7-C8-C9 -103°,1.56